# Interaction energies (computed, gas phase, molecules kept rigid in the shapes that they have in contact, zero with the same shapes far apart, from a machine-learned potential, ±0.4 kJ/mol)

## O/N=C(/Cl)CS and N, H···N

distance (Å): energy (kJ/mol)
1.39: -14
1.59: -42
1.79: -47
1.99: -44
2.19: -38
2.49: -28
2.79: -21
3.29: -12
3.79: -7
4.79: -3
5.79: -1
7.79: 0

## c1ccc2ccccc2c1 and S=C=S, C···S

3.14: -7
3.34: -14
3.54: -16
3.74: -15
3.94: -13
4.24: -10
4.54: -8
5.04: -4
5.54: -2
6.54: -1
7.54: 0
9.54: 0

## O=C[C@@H](O)S and N, H···N

1.43: -15
1.63: -39
1.83: -44
2.03: -41
2.23: -35
2.53: -27
2.83: -19
3.33: -11
3.83: -6
4.83: -2
5.83: -1
7.83: 0

## Br[C@@H]1C=N1 and c1ccccc1, Br···C

3.40: -13
3.60: -20
3.80: -22
4.00: -21
4.20: -19
4.50: -15
4.80: -12
5.30: -8
5.80: -5
6.80: -3
7.80: -1
9.80: 0

## F and C, H···C

1.91: 0
2.11: -6
2.31: -7
2.51: -6
2.71: -5
3.01: -4
3.31: -2
3.81: -1
4.31: -1
5.31: 0
6.31: 0
8.31: 0

## CCO and C1=CCC=C1, H···C

2.01: -9
2.21: -18
2.41: -20
2.61: -19
2.81: -17
3.11: -13
3.41: -9
3.91: -6
4.41: -4
5.41: -1
6.41: -1
8.41: 0